Enthalpies of isomers (calculated, isolated molecules, 298.15 K, machine-learned potential, ±1.5 kJ/mol)

C7H10ClF3N2OS:

{"isomer": "NC[C@@]12C[C@@H](OC(F)(F)F)S[C@]1(N)[C@@H]2Cl", "delta_h_relative_to_the_lowest_isomer_listed_kj_per_mol": 0.0}
{"isomer": "NC[C@@]12C[C@@H](OC(F)(F)F)S[C@]1(N)[C@H]2Cl", "delta_h_relative_to_the_lowest_isomer_listed_kj_per_mol": 1.7}

C4H7FN2O3:

{"isomer": "NC(=O)N[C@@H](CF)C(=O)O", "delta_h_relative_to_the_lowest_isomer_listed_kj_per_mol": 0.0}
{"isomer": "NC(=O)[C@@H](NCF)C(=O)O", "delta_h_relative_to_the_lowest_isomer_listed_kj_per_mol": 21.9}
{"isomer": "CC(=O)NN[C@@H](F)C(=O)O", "delta_h_relative_to_the_lowest_isomer_listed_kj_per_mol": 133.2}
{"isomer": "COC(=O)NC(=O)NCF", "delta_h_relative_to_the_lowest_isomer_listed_kj_per_mol": 5.6}
{"isomer": "CC(=O)NN(CF)C(=O)O", "delta_h_relative_to_the_lowest_isomer_listed_kj_per_mol": 105.3}